**Deprotonation enthalpies, computed (isolated molecules, 298.15 K, ±2 kJ/mol)**

NCCC(=O)CCc1ccccc1

ion formed,atom,deprotonation enthalpy (kJ/mol)
NCCC(=O)[CH-]Cc1ccccc1,C,1491.4
NC[CH-]C(=O)CCc1ccccc1,C,1501.1
[NH-]CCC(=O)CCc1ccccc1,N,1614.5

NCCC(=O)CN

ion formed,atom,deprotonation enthalpy (kJ/mol)
NC[CH-]C(=O)CN,C,1507.9
N[CH-]C(=O)CCN,C,1508.6
[NH-]CC(=O)CCN,N,1595.5
[NH-]CCC(=O)CN,N,1610.2

Nc1ccc(CC(=O)Cc2cccs2)cc1

ion formed,atom,deprotonation enthalpy (kJ/mol)
Nc1ccc(CC(=O)[CH-]c2cccs2)cc1,C,1450.9
Nc1ccc([CH-]C(=O)Cc2cccs2)cc1,C,1460.2
[NH-]c1ccc(CC(=O)Cc2cccs2)cc1,N,1504.4

O=C(CBr)Cc1ccc([N+](=O)[O-])cc1

ion formed,atom,deprotonation enthalpy (kJ/mol)
O=C([CH-]c1ccc([N+](=O)[O-])cc1)CBr,C,1366.9
O=C([CH-]Br)Cc1ccc([N+](=O)[O-])cc1,C,1434.3

O=C(CBr)Cc1cccs1

ion formed,atom,deprotonation enthalpy (kJ/mol)
O=C([CH-]c1cccs1)CBr,C,1423.1
O=C([CH-]Br)Cc1cccs1,C,1467.1

O=C(CC(F)(F)F)CP(=O)(O)O

ion formed,atom,deprotonation enthalpy (kJ/mol)
O=C(CC(F)(F)F)CP(=O)([O-])O,O,1326.0
O=C([CH-]P(=O)(O)O)CC(F)(F)F,C,1352.3